Geometry, computed (gas phase, Å, at the energy minimum)

COCCC(=O)c1ccc(C#N)cc1, C11H11NO2:

25
COCCC(=O)c1ccc(C#N)cc1
O -1.5510 0.3659 2.1122
C 0.9517 3.4061 -0.4689
C -0.4255 -0.9276 0.5010
H 0.5313 4.2020 -1.0900
H -2.9263 1.3234 0.2075
C 1.0377 -1.9993 -1.0875
H 1.0324 3.7665 0.5600
H -1.8842 0.7327 -1.0958
C -1.3035 0.2021 0.9345
C 0.2094 -0.9414 -0.7406
O 0.1600 2.2403 -0.5347
H 1.9393 3.1468 -0.8374
C 2.0694 -4.1535 -0.5559
H -0.7157 -1.9440 2.3574
C -1.8933 1.1501 -0.0913
N 2.7566 -5.0386 -0.8481
H 0.7395 -3.8711 1.7335
C 1.2202 -3.0548 -0.1943
H 1.5446 -2.0122 -2.0410
H -1.6566 3.2019 -0.7196
C -0.2258 -1.9814 1.3956
C 0.5859 -3.0479 1.0513
H 0.0918 -0.1106 -1.4195
C -1.1531 2.4736 -0.0746
H -1.1349 2.8709 0.9462

Rotational constants (GHz): 1.370, 0.351, 0.300

COc1ccc(C(=O)CC(C)=O)cc1, C11H12O3:

26
COc1ccc(C(=O)CC(C)=O)cc1
H -3.3593 3.1739 0.4235
C -0.9432 0.6797 -1.6522
O 3.3992 -1.4681 1.1946
C -3.1927 2.6059 -0.4858
C -0.0702 -0.6895 0.2752
H -4.0907 2.6327 -1.1046
O -3.0034 0.7191 0.9636
H -1.0765 -0.8570 0.6330
H -2.9716 0.5234 -2.1937
C 0.1561 0.0749 -0.8661
H 4.1907 -2.5254 2.7041
H -2.4758 -0.7313 -1.0222
C 1.4770 0.3060 -1.2781
H 3.5576 -0.0607 -0.8824
O -0.7259 1.4754 -2.5465
H -2.3876 3.0415 -1.0769
H 0.7887 -1.8010 1.8879
C -2.8786 1.1752 -0.1508
H 1.6445 0.9068 -2.1603
C 0.9923 -1.2213 1.0017
H 2.6958 -1.6678 3.1373
C 2.5352 -0.2236 -0.5740
H 2.6226 -3.1441 2.1415
C -2.3814 0.3136 -1.3038
C 3.2005 -2.2457 2.3622
C 2.2967 -0.9925 0.5727

Rotational constants (GHz): 1.459, 0.355, 0.303

COc1ccc(C(=O)CNC(C)=O)cc1, C11H13NO3:

28
COc1ccc(C(=O)CNC(C)=O)cc1
C 1.1076 1.3899 1.4522
H 1.7255 -2.4237 1.5885
H 4.0933 -2.4082 4.2643
H -2.1016 1.9663 -2.0689
C 0.6698 -0.8283 0.6311
H 2.5211 1.5196 3.0667
O -2.8253 -0.8431 -3.3246
H -1.8040 -0.5341 -0.7908
C -2.8476 0.3665 -3.1610
C 3.3702 -2.2946 3.4645
N -2.0955 0.9705 -2.2116
C 0.4319 0.5412 0.5648
C -0.5107 1.1346 -0.4085
H 2.4637 -2.8493 3.7098
C 1.9924 0.8789 2.3761
H -3.4552 1.1317 -5.0430
H 0.1630 -1.5069 -0.0407
O 3.1081 -0.9048 3.3737
O -0.7114 2.3347 -0.4572
C -3.7102 1.2786 -3.9962
H 3.7919 -2.6755 2.5336
H 0.9189 2.4522 1.3951
H -4.7500 0.9894 -3.8634
H -3.5919 2.3285 -3.7386
H -0.5052 -0.3588 -1.9487
C 1.5615 -1.3583 1.5592
C -1.2344 0.2040 -1.3606
C 2.2241 -0.5010 2.4345

Rotational constants (GHz): 1.865, 0.216, 0.195

COc1ccc(C(=O)C[Si](C)(C)C)cc1, C12H18O2Si:

33
COc1ccc(C(=O)C[Si](C)(C)C)cc1
H -1.7695 0.2621 0.2677
C 0.4391 0.0005 -2.2846
H 0.2424 -1.3057 -3.9649
C 2.6706 1.2593 2.4737
H -0.9654 1.9911 1.0189
H 0.4233 1.2342 4.8863
C 0.3994 -0.7794 2.3022
C -1.5885 -2.9313 -4.4642
H 2.9341 2.3045 2.6401
H -0.6785 -0.9470 2.3126
H 3.1091 0.9587 1.5218
H 1.3807 0.4156 -2.6146
C -1.9706 -1.0410 -1.3955
H 0.2778 2.8034 4.0973
H 0.7932 -1.2095 1.3805
C -1.3207 -0.0692 -0.6570
H -0.6079 -3.3843 -4.3121
C -0.2034 -0.9704 -3.0417
H 0.4665 3.0307 1.0997
C 0.6606 1.4996 -0.3264
H -1.0363 1.6321 3.9821
H 0.8289 -1.3319 3.1399
O 1.7373 1.8944 -0.7433
C 0.1232 2.0022 0.9781
C -1.4150 -1.4967 -2.5927
Si 0.8229 1.0330 2.4513
C 0.0491 1.7416 3.9957
H 3.1266 0.6647 3.2670
C -0.1018 0.4663 -1.0881
H -2.2849 -3.6838 -4.8170
H -2.9089 -1.4633 -1.0662
O -2.1234 -2.4493 -3.2447
H -1.5101 -2.1315 -5.2019

Rotational constants (GHz): 1.208, 0.246, 0.226

COc1ccc(C(=O)Cc2ccc(N)cc2)cc1, C15H15NO2:

33
COc1ccc(C(=O)Cc2ccc(N)cc2)cc1
C 1.9252 1.7670 -0.7993
C -4.8681 0.0897 1.4816
H 2.5312 3.4092 0.4417
H -0.7093 0.8186 -0.8340
O 0.9005 -2.5684 -2.1257
C 3.3312 0.1632 0.9596
C 1.2607 -0.2239 -2.2132
H 1.9824 -0.5411 -2.9650
H -3.3030 -3.2619 0.1577
H 4.1574 3.0666 2.1998
H -5.7991 -0.1336 1.9907
C -3.1919 -1.1356 0.3518
H 1.3789 2.4057 -1.4828
H -1.1538 -3.4234 -1.1025
O -4.3649 -1.1537 1.0288
H -4.1753 0.5636 2.1783
H -5.0620 0.7633 0.6457
H 2.7244 -1.4691 -0.2798
H 0.5953 0.5108 -2.6685
C 2.5787 2.3392 0.2848
H -2.8068 0.9876 0.3973
N 3.8975 2.1005 2.3086
C 0.4786 -1.4662 -1.8267
C -0.7901 -1.3168 -1.0663
C -2.4651 0.0181 0.0710
H 4.6634 1.5589 2.6729
C -2.7190 -2.3827 -0.0731
C 2.6779 -0.3981 -0.1278
C 3.2917 1.5416 1.1795
H 3.8744 -0.4712 1.6483
C -1.5326 -2.4679 -0.7694
C -1.2707 -0.0835 -0.6383
C 1.9621 0.3937 -1.0260

Rotational constants (GHz): 0.644, 0.228, 0.189

COc1ccc(CC(=O)C(=O)O)cc1, C10H10O4:

24
COc1ccc(CC(=O)C(=O)O)cc1
H -0.9226 1.1741 -2.1504
C -2.1751 0.8937 3.4248
O 4.1098 -0.0970 -1.4322
C -0.1742 -0.4574 -0.9671
C -1.5512 1.3398 -0.1171
H -2.1117 2.2519 -0.2629
H -1.1591 0.8545 3.8204
C -1.5088 0.7759 1.1603
C 1.8902 -0.4073 -2.2666
C -0.1280 -1.0022 0.3088
O 2.9235 -1.7882 -0.5775
O -2.1959 1.4440 2.1215
H -0.7406 -0.8496 2.3530
C 3.0202 -0.8510 -1.3188
O 2.1248 0.4958 -3.0398
C -0.7928 -0.3977 1.3751
H 0.0170 -0.9643 -3.0531
C -0.8875 0.7289 -1.1645
H -2.7767 1.5560 4.0376
H 3.9133 0.5620 -2.1188
H 0.4407 -1.9055 0.4825
H 0.7273 -2.1533 -1.9283
C 0.5660 -1.0954 -2.1232
H -2.6085 -0.1077 3.4363

Rotational constants (GHz): 1.469, 0.348, 0.318